Enthalpies of homolysis (calculated, gas phase, 298.15 K, from a machine-learned potential, ±0.02 eV)

C#CC1CC(=O)N(Br)C1:

| bond | radicals formed | enthalpy of homolysis (eV) |
| --- | --- | --- |
| Br-N | C#CC1C[N]C(=O)C1 + [Br] | 2.354 |
| C-H | C#C[C]1CC(=O)N(Br)C1 + [H] | 3.778 |
| C-H | C#CC1[CH]N(Br)C(=O)C1 + [H] | 4.146 |
| C-H | C#CC1[CH]C(=O)N(Br)C1 + [H] | 4.195 |
| C-C | [C]#C + O=C1C[CH]CN1Br | 5.319 |
| C-H | [C]#CC1CC(=O)N(Br)C1 + [H] | 5.801 |

C#CC1CC(=O)N(C#C)C1:

| bond | radicals formed | enthalpy of homolysis (eV) |
| --- | --- | --- |
| C-H | C#C[C]1CC(=O)N(C#C)C1 + [H] | 3.752 |
| C-H | C#CC1[CH]N(C#C)C(=O)C1 + [H] | 4.155 |
| C-H | C#CC1[CH]C(=O)N(C#C)C1 + [H] | 4.181 |
| C-C | [C]#C + C#CN1C[CH]CC1=O | 5.289 |
| C-N | C#CC1C[N]C(=O)C1 + [C]#C | 5.342 |
| C-H | [C]#CN1CC(C#C)CC1=O + [H] | 5.357 |
| C-H | [C]#CC1CC(=O)N(C#C)C1 + [H] | 5.800 |